Conformers, computed (isolated molecules, atoms numbered as in the SMILES, hydrogens last, machine-learned potential, ±0.1 kcal/mol)

**O=CC[P@](CCl)n1cccn1**

{"conformer": "1", "shape": "O1-C2-C3-P4 -80°; C2-C3-P4-C5 41°; C3-P4-C5-Cl6 -176°; C3-P4-N7-C8 -140°", "relative_energy_kcal_per_mol": 0.00}
{"conformer": "2", "shape": "O1-C2-C3-P4 -85°; C2-C3-P4-C5 49°; C3-P4-C5-Cl6 76°; C3-P4-N7-C8 -129°", "relative_energy_kcal_per_mol": 0.34}
{"conformer": "3", "shape": "O1-C2-C3-P4 12°; C2-C3-P4-C5 -74°; C3-P4-C5-Cl6 -168°; C3-P4-N7-C8 -139°", "relative_energy_kcal_per_mol": 0.51}
{"conformer": "4", "shape": "O1-C2-C3-P4 99°; C2-C3-P4-C5 164°; C3-P4-C5-Cl6 -174°; C3-P4-N7-C8 -137°", "relative_energy_kcal_per_mol": 0.97}
{"conformer": "5", "shape": "O1-C2-C3-P4 -109°; C2-C3-P4-C5 180°; C3-P4-C5-Cl6 74°; C3-P4-N7-C8 -126°", "relative_energy_kcal_per_mol": 1.10}

**COC(=O)N(O)[C@H]1CS[C@](OC)(C(F)F)[C@H]1OC(F)(F)F**

{"conformer": "1", "shape": "C1-O2-C3-O4 -3°; O2-C3-N5-O6 -179°; C3-N5-O6-H25 78°; C3-N5-C7-C8 170°; S9-C10-O11-C12 -55°; hydrogen bond O6-H···O11 1.87 Å", "relative_energy_kcal_per_mol": 0.00}
{"conformer": "2", "shape": "C1-O2-C3-O4 2°; O2-C3-N5-O6 -168°; C3-N5-O6-H25 -7°; C3-N5-C7-C8 171°; S9-C10-O11-C12 50°; hydrogen bond O6-H···O4 1.96 Å", "relative_energy_kcal_per_mol": 1.18}
{"conformer": "3", "shape": "C1-O2-C3-O4 0°; O2-C3-N5-O6 -23°; C3-N5-O6-H25 110°; C3-N5-C7-C8 99°; S9-C10-O11-C12 -61°", "relative_energy_kcal_per_mol": 2.13}
{"conformer": "4", "shape": "C1-O2-C3-O4 -6°; O2-C3-N5-O6 165°; C3-N5-O6-H25 13°; C3-N5-C7-C8 161°; S9-C10-O11-C12 31°; hydrogen bond O6-H···O4 1.94 Å", "relative_energy_kcal_per_mol": 3.77}
{"conformer": "5", "shape": "C1-O2-C3-O4 0°; O2-C3-N5-O6 29°; C3-N5-O6-H25 -107°; C3-N5-C7-C8 47°; S9-C10-O11-C12 29°", "relative_energy_kcal_per_mol": 3.89}

**CC(=O)N[C@H]1CCC[C@H]1N**

{"conformer": "1", "shape": "C1-C2-N4-C5 173°; C2-N4-C5-C6 74°; C8-C9-N10-H23 -168°", "relative_energy_kcal_per_mol": 0.00}
{"conformer": "2", "shape": "C1-C2-N4-C5 -178°; C2-N4-C5-C6 83°; C8-C9-N10-H23 42°", "relative_energy_kcal_per_mol": 0.24}
{"conformer": "3", "shape": "C1-C2-N4-C5 -176°; C2-N4-C5-C6 159°; C8-C9-N10-H23 -180°", "relative_energy_kcal_per_mol": 0.60}
{"conformer": "4", "shape": "C1-C2-N4-C5 -176°; C2-N4-C5-C6 154°; C8-C9-N10-H23 56°", "relative_energy_kcal_per_mol": 1.49}

**C[S@](=O)C(=O)CCC(=O)F**

{"conformer": "1", "shape": "C1-S2-C4-O5 -70°; S2-C4-C6-C7 -160°; C4-C6-C7-C8 66°; C6-C7-C8-O9 0°", "relative_energy_kcal_per_mol": 0.00}
{"conformer": "2", "shape": "C1-S2-C4-O5 -52°; S2-C4-C6-C7 173°; C4-C6-C7-C8 -69°; C6-C7-C8-O9 -7°", "relative_energy_kcal_per_mol": 1.17}
{"conformer": "3", "shape": "C1-S2-C4-O5 -53°; S2-C4-C6-C7 -52°; C4-C6-C7-C8 -44°; C6-C7-C8-O9 8°", "relative_energy_kcal_per_mol": 1.78}
{"conformer": "4", "shape": "C1-S2-C4-O5 -58°; S2-C4-C6-C7 -178°; C4-C6-C7-C8 -176°; C6-C7-C8-O9 4°", "relative_energy_kcal_per_mol": 2.17}
{"conformer": "5", "shape": "C1-S2-C4-O5 -66°; S2-C4-C6-C7 -174°; C4-C6-C7-C8 57°; C6-C7-C8-O9 -156°", "relative_energy_kcal_per_mol": 2.33}

**C=CCC(=O)OCC(=C)C**

{"conformer": "1", "shape": "C1-C2-C3-C4 129°; C2-C3-C4-O5 13°; C3-C4-O6-C7 -178°; C4-O6-C7-C8 -177°; O6-C7-C8-C9 -123°", "relative_energy_kcal_per_mol": 0.00}
{"conformer": "2", "shape": "C1-C2-C3-C4 -130°; C2-C3-C4-O5 -28°; C3-C4-O6-C7 177°; C4-O6-C7-C8 174°; O6-C7-C8-C9 123°", "relative_energy_kcal_per_mol": 0.00}
{"conformer": "3", "shape": "C1-C2-C3-C4 -129°; C2-C3-C4-O5 -14°; C3-C4-O6-C7 178°; C4-O6-C7-C8 -174°; O6-C7-C8-C9 -122°", "relative_energy_kcal_per_mol": 0.01}
{"conformer": "4", "shape": "C1-C2-C3-C4 -130°; C2-C3-C4-O5 -29°; C3-C4-O6-C7 178°; C4-O6-C7-C8 -176°; O6-C7-C8-C9 -123°", "relative_energy_kcal_per_mol": 0.04}
{"conformer": "5", "shape": "C1-C2-C3-C4 -129°; C2-C3-C4-O5 -13°; C3-C4-O6-C7 179°; C4-O6-C7-C8 -179°; O6-C7-C8-C9 2°", "relative_energy_kcal_per_mol": 0.22}

**COC(=O)CC#CCC(C)=O**

{"conformer": "1", "shape": "C1-O2-C3-O4 0°; O2-C3-C5-C6 -179°; C7-C8-C9-C10 -41°", "relative_energy_kcal_per_mol": 0.00}
{"conformer": "2", "shape": "C1-O2-C3-O4 -1°; O2-C3-C5-C6 -42°; C7-C8-C9-C10 -41°", "relative_energy_kcal_per_mol": 0.99}
{"conformer": "3", "shape": "C1-O2-C3-O4 0°; O2-C3-C5-C6 177°; C7-C8-C9-C10 -36°", "relative_energy_kcal_per_mol": 1.25}